Relaxed molecules, calculated positions (Å). Atoms in no particular order

Positions:
H1 -5.174 1.402 -0.580
C2 2.911 -1.284 -0.727
O3 -3.657 0.445 1.227
H4 3.963 -1.556 -0.776
H5 0.296 -0.848 -0.950
C6 0.219 -0.236 -0.060
H7 3.409 0.566 2.174
H8 1.140 0.668 1.586
H9 -4.489 0.208 -1.715
H10 -3.751 1.792 -1.586
H11 2.645 -0.771 -1.651
C12 2.646 -0.415 0.466
C13 -3.356 0.494 0.056
H14 2.320 -2.199 -0.680
H15 4.641 -0.386 1.174
C16 -1.096 0.256 0.283
C17 1.287 0.049 0.707
C18 -4.261 1.014 -1.019
H19 -1.191 0.856 1.192
N20 -2.122 -0.001 -0.441
C21 3.620 -0.059 1.317

Bonds of each atom but hydrogen, with their lengths:
C2: H4 1.088, H11 1.090, C12 1.500, H14 1.090
O3: C13 1.210
C6: H5 1.083, C16 1.445, C17 1.345
C12: C2 1.500, C17 1.456, C21 1.341
C13: O3 1.210, C18 1.498, N20 1.419
C16: C6 1.445, H19 1.093, N20 1.282
C17: C6 1.345, H8 1.085, C12 1.456
C18: H1 1.085, H9 1.089, H10 1.089, C13 1.498
N20: C13 1.419, C16 1.282
C21: H7 1.081, C12 1.341, H15 1.082

Double bonds: O3=C13, C6=C17, C12=C21, C16=N20

C17=C6 E: C12 and C16 on opposite sides
C16=N20 E: C6 and C13 on opposite sides

SMILES: C=C(C)/C=C/C=N/C(C)=O

Atoms in the order of the SMILES: C21, C12, C2, C17, C6, C16, N20, C13, C18, O3

---

Positions:
H1 2.194 2.473 -0.669
H2 -4.163 -1.477 0.616
C3 -3.229 -1.034 0.921
C4 2.180 1.730 -1.463
N5 4.597 1.336 -2.392
C6 0.532 -0.855 0.671
C7 -1.956 -1.418 0.412
H8 1.068 -1.154 1.573
C9 3.533 1.527 -1.982
C10 -3.133 -0.032 1.842
H11 1.557 2.103 -2.276
N12 1.107 0.413 0.236
H13 -1.804 -2.192 -0.326
H14 1.624 -0.423 -1.589
H15 -3.930 0.457 2.377
C16 -0.927 -0.705 0.960
S17 -1.509 0.450 2.093
C18 1.602 0.448 -0.926
H19 0.657 -1.645 -0.077

Bonds of each atom but hydrogen, with their lengths:
C3: H2 1.078, C7 1.424, C10 1.364
C4: H1 1.088, C9 1.463, H11 1.090, C18 1.505
N5: C9 1.156
C6: H8 1.091, N12 1.459, C16 1.495, H19 1.095
C7: C3 1.424, H13 1.080, C16 1.367
C9: C4 1.463, N5 1.156
C10: C3 1.364, H15 1.077, S17 1.713
N12: C6 1.459, C18 1.264
C16: C6 1.495, C7 1.367, S17 1.719
S17: C10 1.713, C16 1.719
C18: C4 1.505, N12 1.264, H14 1.095

Double bond: N12=C18
Triple bond: N5#C9
Aromatic bonds: C3:C7, C3:C10, C7:C16, C10:S17, C16:S17

C18=N12 E: C4 and C6 on opposite sides

SMILES: N#CC/C=N/Cc1cccs1

Atoms in the order of the SMILES: N5, C9, C4, C18, N12, C6, C16, C7, C3, C10, S17

---

Positions:
H1 0.204 1.376 3.175
C2 -0.586 0.189 -2.261
O3 -1.508 -0.243 -1.611
N4 0.106 -1.063 0.814
H5 1.526 0.361 -2.191
C6 0.785 -0.421 -2.357
H7 1.117 -0.787 2.580
O8 2.312 -0.737 0.407
H9 0.134 -2.260 -1.449
H10 -0.636 -0.946 2.737
H11 -1.529 1.167 0.651
O12 -0.694 1.295 -3.014
H13 0.910 -0.746 -3.391
C14 -1.331 1.501 1.670
C15 0.030 1.025 2.157
H16 -1.600 1.612 -2.911
C17 0.162 -0.493 2.147
C18 0.986 -1.583 -1.393
C19 1.207 -1.089 0.025
H20 -1.397 2.588 1.683
H21 -2.128 1.113 2.308
H22 -0.783 -1.173 0.357
H23 0.827 1.440 1.537
H24 1.886 -2.124 -1.673

Bonds of each atom but hydrogen, with their lengths:
C2: O3 1.208, C6 1.504, O12 1.342
O3: C2 1.208
N4: C17 1.451, C19 1.355, H22 1.006
C6: C2 1.504, H5 1.090, H13 1.091, C18 1.523
O8: C19 1.221
O12: C2 1.342, H16 0.965
C14: H11 1.090, C15 1.522, H20 1.089, H21 1.092
C15: H1 1.091, C14 1.522, C17 1.524, H23 1.092
C17: N4 1.451, H7 1.089, H10 1.091, C15 1.524
C18: C6 1.523, H9 1.090, C19 1.518, H24 1.087
C19: N4 1.355, O8 1.221, C18 1.518

Double bonds: C2=O3, O8=C19

SMILES: CCCNC(=O)CCC(=O)O

Atoms in the order of the SMILES: C14, C15, C17, N4, C19, O8, C18, C6, C2, O3, O12

---

Positions:
H1 0.593 -1.961 -1.312
H2 -3.338 0.742 1.422
H3 -1.544 2.222 -2.154
F4 3.349 1.515 -0.258
F5 -3.370 2.591 -0.373
C6 -0.679 0.405 -1.363
C7 -0.729 -0.555 -0.353
C8 -1.570 1.472 -1.378
C9 1.489 -1.310 0.494
O10 2.169 -0.286 -0.204
C11 0.262 -1.686 -0.311
C12 -1.690 -0.428 0.648
C13 2.743 0.672 0.553
H14 0.066 0.322 -2.142
H15 1.232 -0.980 1.497
H16 -1.745 -1.170 1.436
F17 3.633 0.182 1.412
Cl18 2.561 -2.724 0.681
C19 -2.587 0.633 0.653
F20 1.841 1.346 1.271
C21 -2.506 1.564 -0.365
H22 -0.179 -2.568 0.149

Bonds of each atom but hydrogen, with their lengths:
F4: C13 1.317
F5: C21 1.342
C6: C7 1.394, C8 1.390, H14 1.081
C7: C6 1.394, C11 1.504, C12 1.393
C8: H3 1.080, C6 1.390, C21 1.382
C9: O10 1.414, C11 1.515, H15 1.087, Cl18 1.784
O10: C9 1.414, C13 1.349
C11: H1 1.090, C7 1.504, C9 1.515, H22 1.088
C12: C7 1.393, H16 1.084, C19 1.389
C13: F4 1.317, O10 1.349, F17 1.330, F20 1.335
F17: C13 1.330
Cl18: C9 1.784
C19: H2 1.080, C12 1.389, C21 1.382
F20: C13 1.335
C21: F5 1.342, C8 1.382, C19 1.382

Aromatic bonds: C6:C7, C6:C8, C7:C12, C8:C21, C12:C19, C19:C21

C9 [C@@H]: H15, Cl18, O10 clockwise seen from C11

SMILES: Fc1ccc(C[C@@H](Cl)OC(F)(F)F)cc1

Atoms in the order of the SMILES: F5, C21, C8, C6, C7, C11, C9, Cl18, O10, C13, F4, F17, F20, C12, C19

---

Positions:
C1 -0.761 -0.917 -0.780
H2 -0.565 0.403 2.507
H3 -0.319 3.456 0.096
Br4 0.611 -0.921 -3.303
C5 0.275 -1.727 -1.548
C6 -0.571 2.881 0.986
H7 3.528 -1.698 -0.609
H8 2.805 -1.115 -2.083
H9 -2.160 1.110 2.848
N10 2.716 -1.529 -1.174
H11 -1.147 3.525 1.650
H12 -0.998 -1.507 0.107
H13 -1.666 -0.843 -1.384
H14 -0.115 -2.713 -1.785
H15 0.607 0.389 0.267
H16 0.350 2.585 1.492
C17 -1.579 0.539 2.123
P18 -1.586 1.425 0.514
C19 -0.279 0.468 -0.370
H20 -2.050 -0.437 2.017
O21 1.382 -2.477 0.384
C22 1.527 -1.942 -0.701
H23 -0.005 1.044 -1.256

Bonds of each atom but hydrogen, with their lengths:
C1: C5 1.523, H12 1.091, H13 1.091, C19 1.523
Br4: C5 1.960
C5: C1 1.523, Br4 1.960, H14 1.086, C22 1.527
C6: H3 1.089, H11 1.090, H16 1.092, P18 1.837
N10: H7 1.004, H8 1.003, C22 1.345
C17: H2 1.093, H9 1.091, P18 1.837, H20 1.089
P18: C6 1.837, C17 1.837, C19 1.845
C19: C1 1.523, H15 1.094, P18 1.845, H23 1.092
O21: C22 1.218
C22: C5 1.527, N10 1.345, O21 1.218

Double bond: O21=C22

C5 [C@@H]: H14, Br4, C22 clockwise seen from C1

SMILES: CP(C)CC[C@@H](Br)C(N)=O

Atoms in the order of the SMILES: C6, P18, C17, C19, C1, C5, Br4, C22, N10, O21

---

Positions:
H1 2.566 0.272 1.016
O2 -0.654 -1.924 1.130
C3 0.339 1.070 -3.148
H4 1.872 -1.318 0.729
O5 -1.704 -0.249 2.248
C6 1.279 1.546 -0.982
C7 0.709 -0.712 -1.565
H8 0.647 -1.760 -1.304
F9 -3.342 -1.210 1.074
C10 1.216 0.196 -0.637
F11 -3.756 -0.171 2.905
F12 -2.771 -2.077 2.957
C13 0.845 1.983 -2.227
C14 0.592 0.037 1.794
C15 -2.882 -0.943 2.284
H16 1.679 2.261 -0.272
H17 0.984 -0.146 2.797
C18 0.275 -0.277 -2.814
H19 -0.114 -0.992 -3.524
H20 0.905 3.032 -2.481
H21 0.003 1.408 -4.118
C22 1.653 -0.252 0.734
C23 -0.607 -0.852 1.645
H24 0.267 1.075 1.764

Bonds of each atom but hydrogen, with their lengths:
O2: C23 1.190
C3: C13 1.392, C18 1.389, H21 1.081
O5: C15 1.368, C23 1.389
C6: C10 1.395, C13 1.389, H16 1.084
C7: H8 1.082, C10 1.394, C18 1.392
F9: C15 1.322
C10: C6 1.395, C7 1.394, C22 1.507
F11: C15 1.321
F12: C15 1.323
C13: C3 1.392, C6 1.389, H20 1.081
C14: H17 1.092, C22 1.527, C23 1.500, H24 1.088
C15: O5 1.368, F9 1.322, F11 1.321, F12 1.323
C18: C3 1.389, C7 1.392, H19 1.080
C22: H1 1.090, H4 1.088, C10 1.507, C14 1.527
C23: O2 1.190, O5 1.389, C14 1.500

Double bond: O2=C23
Aromatic bonds: C3:C13, C3:C18, C6:C10, C6:C13, C7:C10, C7:C18

SMILES: O=C(CCc1ccccc1)OC(F)(F)F

Atoms in the order of the SMILES: O2, C23, C14, C22, C10, C6, C13, C3, C18, C7, O5, C15, F12, F11, F9

---

Positions:
H1 0.631 -1.096 -1.534
C2 3.235 1.707 0.185
H3 1.679 -2.317 -0.787
C4 -1.265 -1.456 0.467
C5 2.782 0.469 0.636
H6 -3.647 1.078 -0.562
N7 0.075 -1.764 0.401
C8 -4.199 0.272 -1.039
S9 -3.862 -1.300 -0.216
C10 2.310 2.717 0.009
H11 -3.937 0.216 -2.092
C12 0.961 2.539 0.266
H13 3.492 -0.335 0.777
C14 -2.149 -1.471 -0.548
C15 0.952 -1.109 1.361
H16 0.405 -1.027 2.301
H17 -5.267 0.458 -0.947
H18 0.276 3.358 0.114
H19 1.814 -1.755 1.535
C20 1.435 0.251 0.910
H21 -1.621 -1.229 1.467
C22 0.531 1.299 0.719
F23 2.732 3.915 -0.429
H24 -0.521 1.144 0.918
H25 -1.852 -1.673 -1.567
H26 0.090 -2.782 -1.410
C27 0.646 -1.994 -0.906
H28 4.277 1.888 -0.028

Bonds of each atom but hydrogen, with their lengths:
C2: C5 1.393, C10 1.381, H28 1.079
C4: N7 1.377, C14 1.346, H21 1.085
C5: C2 1.393, H13 1.082, C20 1.392
N7: C4 1.377, C15 1.456, C27 1.445
C8: H6 1.087, S9 1.806, H11 1.087, H17 1.088
S9: C8 1.806, C14 1.753
C10: C2 1.381, C12 1.385, F23 1.344
C12: C10 1.385, H18 1.078, C22 1.388
C14: C4 1.346, S9 1.753, H25 1.080
C15: N7 1.456, H16 1.091, H19 1.091, C20 1.512
C20: C5 1.392, C15 1.512, C22 1.397
C22: C12 1.388, C20 1.397, H24 1.082
F23: C10 1.344
C27: H1 1.096, H3 1.089, N7 1.445, H26 1.088

Double bond: C4=C14
Aromatic bonds: C2:C5, C2:C10, C5:C20, C10:C12, C12:C22, C20:C22

C14=C4 E: S9 and N7 on opposite sides

SMILES: CS/C=C/N(C)Cc1ccc(F)cc1

Atoms in the order of the SMILES: C8, S9, C14, C4, N7, C27, C15, C20, C22, C12, C10, F23, C2, C5

---

Positions:
C1 0.054 1.011 0.169
C2 -0.119 -1.397 0.220
N3 -0.216 0.860 2.882
N4 -0.207 1.792 3.524
H5 0.303 1.885 -1.776
C6 0.162 -0.253 -1.868
H7 0.071 1.966 0.678
H8 -0.237 -2.305 0.792
N9 -0.242 -0.228 2.296
Br10 0.336 -0.306 -3.745
H11 -0.003 -2.383 -1.682
C12 0.185 0.971 -1.214
C13 0.012 -1.439 -1.159
C14 -0.099 -0.173 0.885

Bonds of each atom but hydrogen, with their lengths:
C1: H7 1.082, C12 1.390, C14 1.392
C2: H8 1.080, C13 1.386, C14 1.393
N3: N4 1.132, N9 1.236
N4: N3 1.132
C6: Br10 1.886, C12 1.388, C13 1.390
N9: N3 1.236, C14 1.419
Br10: C6 1.886
C12: C1 1.390, H5 1.079, C6 1.388
C13: C2 1.386, C6 1.390, H11 1.079
C14: C1 1.392, C2 1.393, N9 1.419

Double bonds: N3=N4, N3=N9
Aromatic bonds: C1:C12, C1:C14, C2:C13, C2:C14, C6:C12, C6:C13

SMILES: [N-]=[N+]=Nc1ccc(Br)cc1

Atoms in the order of the SMILES: N4, N3, N9, C14, C2, C13, C6, Br10, C12, C1